A relaxed molecule: computed positions (nm); atoms in no particular order

atom x y z
C1 -0.0425 -0.0472 -0.0102
H2 0.2383 0.2972 -0.0545
C3 0.1525 0.1158 0.0377
C4 -0.0972 -0.0682 0.1160
N5 -0.3133 -0.1144 0.0205
C6 0.2559 0.1897 -0.0389
C7 0.0993 -0.0086 -0.0283
H8 0.1425 -0.0299 -0.1254
H9 0.2817 -0.0372 0.0542
H10 0.0851 0.1734 0.0996
C11 -0.2318 -0.1011 0.1256
H12 -0.0353 -0.0604 0.2042
H13 -0.2766 -0.1182 0.2226
O14 0.3542 0.1352 -0.0839
C15 -0.1260 -0.0615 -0.1205
C16 -0.2594 -0.0946 -0.0999
N17 0.1874 -0.0170 0.0869
H18 -0.0885 -0.0472 -0.2209
H19 -0.3261 -0.1060 -0.1844

Bonds of each atom but hydrogen, with their lengths:
C1: C4 0.1391, C7 0.1481, C15 0.1391
C3: C6 0.1484, C7 0.1505, H10 0.1081, N17 0.1459
C4: C1 0.1391, C11 0.1389, H12 0.1080
N5: C11 0.1337, C16 0.1334
C6: H2 0.1100, C3 0.1484, O14 0.1211
C7: C1 0.1481, C3 0.1505, H8 0.1084, N17 0.1453
C11: C4 0.1389, N5 0.1337, H13 0.1082
O14: C6 0.1211
C15: C1 0.1391, C16 0.1390, H18 0.1081
C16: N5 0.1334, C15 0.1390, H19 0.1083
N17: C3 0.1459, C7 0.1453, H9 0.1018

Double bond: C6=O14
Aromatic bonds: C1:C4, C1:C15, C4:C11, N5:C11, N5:C16, C15:C16

SMILES: O=C[C@@H]1N[C@H]1c1ccncc1

Atoms in the order of the SMILES: O14, C6, C3, N17, C7, C1, C15, C16, N5, C11, C4